Calculated positions (Å), displacements from the relaxed shape (Å), forces (eV/Å, ±0.009) and work on the way back, half of force times distance (eV), a distorted molecule. Atoms in the order of the SMILES, hydrogens last

## NCCOCOCCCO

atom,x (Å),y (Å),z (Å),dx (Å),dy (Å),dz (Å),Fx (eV/Å),Fy (eV/Å),Fz (eV/Å),work (eV)
N1,-0.685,-1.024,1.684,-0.039,-0.027,-0.010,0.762,2.851,0.534,0.056
C2,-0.889,-2.173,0.982,-0.093,0.100,-0.007,4.134,-6.872,-0.255,0.535
C3,-0.942,-2.184,-0.525,-0.067,-0.117,-0.019,1.297,2.916,-0.440,0.210
O4,0.396,-1.879,-0.970,-0.027,-0.091,0.039,0.380,0.810,-2.465,0.090
C5,0.402,-0.916,-2.194,-0.018,0.023,-0.071,1.076,-0.802,2.713,0.115
O6,-0.047,0.312,-1.802,-0.033,-0.039,0.014,0.002,2.026,0.583,0.035
C7,0.805,1.037,-0.840,-0.032,0.049,0.029,3.913,-7.440,-1.910,0.273
C8,0.311,2.190,-0.325,0.149,-0.055,0.034,-7.989,6.999,-2.217,0.825
C9,0.782,2.614,0.920,0.057,-0.038,-0.073,-0.260,2.888,3.767,0.200
O10,0.373,1.839,1.983,0.091,0.034,-0.057,-0.443,-4.507,1.303,0.134
H11,-1.541,-0.531,1.556,-0.022,-0.048,-0.101,-0.457,1.238,0.759,0.063
H12,-0.438,-1.152,2.665,0.028,0.012,-0.011,-0.548,-0.070,-0.574,0.005
H13,-1.709,-2.752,1.318,-0.025,0.079,0.013,-1.010,-0.851,0.574,0.017
H14,0.248,-2.974,1.299,0.172,-0.085,0.093,-3.367,1.985,-1.028,0.422
H15,-1.337,-3.074,-1.054,-0.077,-0.103,-0.066,0.052,0.430,0.795,0.050
H16,-1.457,-1.230,-0.775,0.093,0.007,-0.045,-0.743,-0.822,-0.214,0.033
H17,1.464,-0.857,-2.550,0.013,0.078,-0.068,-0.910,-0.557,0.392,0.041
H18,-0.315,-1.246,-2.912,-0.058,0.056,-0.013,-0.176,-0.551,-0.576,0.007
H19,1.805,1.280,-1.274,0.008,0.057,0.068,-0.478,-0.622,-0.352,0.032
H20,1.051,0.155,-0.061,0.024,-0.139,-0.013,-0.615,2.296,-1.097,0.160
H21,0.109,3.226,-0.982,-0.168,0.171,0.096,1.836,-2.604,0.539,0.351
H22,-0.813,2.195,-0.205,0.093,0.143,0.043,0.654,-1.124,0.261,0.044
H23,1.812,2.666,0.942,-0.008,-0.004,-0.010,2.624,0.349,-0.084,0.011
H24,0.397,3.643,1.264,0.005,-0.012,0.010,0.586,-1.228,-1.136,-0.003
H25,0.466,0.801,1.812,0.180,-0.087,0.078,-0.323,3.263,0.127,0.166

Sum of the work: 3.871 eV. Energy above the relaxed shape: 4.124 eV